Proton affinities, calculated (gas phase, 298.15 K, machine-learned potential, ±1.9 kJ/mol):

N#CCCP(=O)(O)O:

{"ion_formed": "N#CCCP(O)(O)=[OH+]", "atom": "O", "proton_affinity_kj_per_mol": 854.3}
{"ion_formed": "[NH+]#CCCP(=O)(O)O", "atom": "N", "proton_affinity_kj_per_mol": 810.0}
{"ion_formed": "N#CCCP(=O)(O)[OH2+]", "atom": "O", "proton_affinity_kj_per_mol": 732.2}

N#CCP(=O)(O)O:

{"ion_formed": "N#CCP(O)(O)=[OH+]", "atom": "O", "proton_affinity_kj_per_mol": 809.7}
{"ion_formed": "[NH+]#CCP(=O)(O)O", "atom": "N", "proton_affinity_kj_per_mol": 784.3}
{"ion_formed": "N#CCP(=O)(O)[OH2+]", "atom": "O", "proton_affinity_kj_per_mol": 681.9}

NC(=O)CP(=O)(O)O:

{"ion_formed": "NC(=[OH+])CP(=O)(O)O", "atom": "O", "proton_affinity_kj_per_mol": 890.2}
{"ion_formed": "NC(=O)CP(O)(O)=[OH+]", "atom": "O", "proton_affinity_kj_per_mol": 885.3}